## Vibrations, computed (isolated molecules, harmonic)

### O=C1O[C@H](O)C[C@@H]1C(F)(F)F, C5H5F3O3

Vibrational wavenumbers, cm⁻¹: 59, 90, 122, 156, 217, 314, 362, 378, 440, 478, 515, 539, 562, 614, 685, 740, 793, 800, 890, 926, 980, 1058, 1067, 1124, 1168, 1184, 1218, 1245, 1261, 1278, 1334, 1360, 1387, 1400, 1470, 1500, 1861, 3095, 3127, 3146, 3155, 3815
Zero-point energy: 287 kJ/mol
Entropy at 298.15 K (vibrations below 60 cm^-1 counted as 60): 401.7 J/(mol K)
Rotational constants (GHz): 1.628, 1.044, 0.812

### COc1ccc([C@@H]2[C@H]3[C@H](c4ccco4)[C@@H]23)cc1, C15H14O2

Vibrational wavenumbers, cm⁻¹: 18, 34, 42, 70, 118, 136, 145, 206, 233, 256, 269, 337, 351, 419, 423, 445, 503, 542, 555, 609, 639, 656, 682, 726, 734, 742, 806, 809, 824, 841, 861, 873, 874, 893, 896, 908, 952, 974, 980, 1026, 1030, 1059, 1069, 1070, 1084, 1105, 1125, 1129, 1145, 1168, 1183, 1196, 1211, 1214, 1232, 1243, 1269, 1288, 1305, 1336, 1341, 1387, 1406, 1463, 1471, 1480, 1506, 1518, 1548, 1560, 1630, 1635, 1667, 3020, 3082, 3088, 3108, 3157, 3175, 3177, 3206, 3219, 3242, 3254, 3255, 3267, 3295
Zero-point energy: 658 kJ/mol
Entropy at 298.15 K (vibrations below 60 cm^-1 counted as 60): 507.0 J/(mol K)
Rotational constants (GHz): 1.784, 0.163, 0.151

### NC[C@H](Cl)c1ccccc1, C8H10ClN

Vibrational wavenumbers, cm⁻¹: 35, 97, 115, 178, 234, 285, 307, 332, 409, 445, 527, 621, 624, 689, 710, 770, 849, 857, 874, 916, 931, 988, 1007, 1018, 1044, 1050, 1099, 1124, 1168, 1175, 1200, 1222, 1279, 1301, 1340, 1363, 1393, 1398, 1482, 1489, 1533, 1634, 1654, 1669, 3046, 3084, 3103, 3172, 3182, 3191, 3200, 3210, 3502, 3588
Zero-point energy: 435 kJ/mol
Entropy at 298.15 K (vibrations below 60 cm^-1 counted as 60): 403.5 J/(mol K)
Rotational constants (GHz): 2.227, 0.664, 0.616

### C=CC/C(=C/OC(F)(F)F)C1CC1, C9H11F3O

Vibrational wavenumbers, cm⁻¹: 13, 41, 49, 69, 75, 103, 161, 190, 244, 300, 314, 341, 424, 451, 468, 525, 571, 625, 636, 671, 735, 751, 806, 824, 840, 904, 911, 939, 948, 953, 970, 1020, 1057, 1083, 1099, 1125, 1131, 1157, 1201, 1203, 1207, 1237, 1256, 1276, 1314, 1322, 1332, 1373, 1445, 1455, 1475, 1479, 1518, 1691, 1738, 3030, 3079, 3142, 3144, 3152, 3153, 3158, 3210, 3233, 3238, 3250
Zero-point energy: 489 kJ/mol
Entropy at 298.15 K (vibrations below 60 cm^-1 counted as 60): 486.3 J/(mol K)
Rotational constants (GHz): 1.379, 0.407, 0.345

### C=C[C@H](S/C=C\C)C(=O)O, C7H10O2S

Vibrational wavenumbers, cm⁻¹: 28, 61, 66, 92, 115, 144, 167, 221, 238, 284, 384, 416, 470, 544, 590, 613, 674, 703, 715, 766, 837, 918, 943, 950, 970, 995, 1013, 1062, 1098, 1137, 1181, 1231, 1250, 1280, 1321, 1371, 1404, 1420, 1466, 1493, 1494, 1666, 1691, 1804, 3034, 3098, 3105, 3123, 3148, 3157, 3184, 3188, 3243, 3768
Zero-point energy: 415 kJ/mol
Entropy at 298.15 K (vibrations below 60 cm^-1 counted as 60): 454.2 J/(mol K)
Rotational constants (GHz): 1.574, 0.744, 0.627